Acidities, computed (isolated molecules, 298.15 K, ±0.02 eV)

**CC(=O)OC(C)(C)CC(N)=O**

ion formed: atom; deprotonation enthalpy (eV)
- CC(=O)OC(C)(C)CC([NH-])=O: N; 15.464
- [CH2-]C(=O)OC(C)(C)CC(N)=O: C; 15.528

**O=C(O)CCOC(=O)OC[SiH3]**

- O=C([O-])CCOC(=O)OC[SiH3]: O; 14.696
- O=C(O)[CH-]COC(=O)OC[SiH3]: C; 15.352

**COc1ncc(N)cn1**

- COc1ncc([NH-])cn1: N; 15.599

**C#CCC=NCC(=C)C**

- [C-]#CCC=NCC(=C)C: C; 16.286

**NNC1COCC2CCNC21**

- NNC1COCC2CC[N-]C21: N; 16.344
- [NH-]NC1COCC2CCNC21: N; 16.579
- N[N-]C1COCC2CCNC21: N; 16.642